## Bond lengths and angles, computed (isolated molecules, atoms numbered as in the SMILES, hydrogens last)

### CS[C@H]1C[C@@H]2CCCN[C@@H]2CCN1

{"bond": "C1-S2", "length_angstrom": 1.800}
{"bond": "S2-C3", "length_angstrom": 1.851}
{"bond": "C3-C4", "length_angstrom": 1.526}
{"bond": "C4-C5", "length_angstrom": 1.534}
{"bond": "C5-C6", "length_angstrom": 1.532}
{"bond": "C6-C7", "length_angstrom": 1.523}
{"bond": "C7-C8", "length_angstrom": 1.524}
{"bond": "C8-N9", "length_angstrom": 1.458}
{"bond": "N9-C10", "length_angstrom": 1.462}
{"bond": "C10-C11", "length_angstrom": 1.533}
{"bond": "C11-C12", "length_angstrom": 1.525}
{"bond": "C12-N13", "length_angstrom": 1.464}
{"bond": "N13-C3", "length_angstrom": 1.440}
{"bond": "C10-C5", "length_angstrom": 1.540}

{"angle": "C1-S2-C3", "value_degrees": 98.4}
{"angle": "S2-C3-C4", "value_degrees": 107.8}
{"angle": "S2-C3-N13", "value_degrees": 115.6}
{"angle": "C4-C3-N13", "value_degrees": 112.8}
{"angle": "C3-C4-C5", "value_degrees": 114.5}
{"angle": "C4-C5-C6", "value_degrees": 112.1}
{"angle": "C4-C5-C10", "value_degrees": 113.2}
{"angle": "C6-C5-C10", "value_degrees": 109.3}
{"angle": "C5-C6-C7", "value_degrees": 112.0}
{"angle": "C6-C7-C8", "value_degrees": 109.2}
{"angle": "C7-C8-N9", "value_degrees": 113.3}
{"angle": "C8-N9-C10", "value_degrees": 113.6}
{"angle": "N9-C10-C11", "value_degrees": 107.3}
{"angle": "N9-C10-C5", "value_degrees": 114.2}

### CS[C@H]1C[C@H]2CNC[C@@H](N)[C@]21[N+](=O)[O-]

{"bond": "C1-S2", "length_angstrom": 1.803}
{"bond": "S2-C3", "length_angstrom": 1.793}
{"bond": "C3-C4", "length_angstrom": 1.544}
{"bond": "C4-C5", "length_angstrom": 1.547}
{"bond": "C5-C6", "length_angstrom": 1.516}
{"bond": "C6-N7", "length_angstrom": 1.457}
{"bond": "N7-C8", "length_angstrom": 1.462}
{"bond": "C8-C9", "length_angstrom": 1.525}
{"bond": "C9-N10", "length_angstrom": 1.443}
{"bond": "C9-C11", "length_angstrom": 1.565}
{"bond": "C11-N12", "length_angstrom": 1.495}
{"bond": "N12=O13", "length_angstrom": 1.223}
{"bond": "N12-O14", "length_angstrom": 1.223}
{"bond": "C11-C3", "length_angstrom": 1.552}
{"bond": "C11-C5", "length_angstrom": 1.543}

{"angle": "C1-S2-C3", "value_degrees": 100.8}
{"angle": "S2-C3-C4", "value_degrees": 118.1}
{"angle": "S2-C3-C11", "value_degrees": 126.4}
{"angle": "C4-C3-C11", "value_degrees": 87.2}
{"angle": "C3-C4-C5", "value_degrees": 87.7}
{"angle": "C4-C5-C6", "value_degrees": 122.6}
{"angle": "C4-C5-C11", "value_degrees": 87.4}
{"angle": "C6-C5-C11", "value_degrees": 118.2}
{"angle": "C5-C6-N7", "value_degrees": 110.2}
{"angle": "C6-N7-C8", "value_degrees": 110.6}
{"angle": "N7-C8-C9", "value_degrees": 107.3}
{"angle": "C8-C9-N10", "value_degrees": 107.0}
{"angle": "C8-C9-C11", "value_degrees": 107.3}
{"angle": "N10-C9-C11", "value_degrees": 117.7}

### CS[C@H]1C[C@@H]2CNC[C@H](N)[C@]21[N+](=O)[O-]

{"bond": "C1-S2", "length_angstrom": 1.803}
{"bond": "S2-C3", "length_angstrom": 1.790}
{"bond": "C3-C4", "length_angstrom": 1.566}
{"bond": "C4-C5", "length_angstrom": 1.542}
{"bond": "C5-C6", "length_angstrom": 1.510}
{"bond": "C6-N7", "length_angstrom": 1.473}
{"bond": "N7-C8", "length_angstrom": 1.468}
{"bond": "C8-C9", "length_angstrom": 1.547}
{"bond": "C9-N10", "length_angstrom": 1.451}
{"bond": "C9-C11", "length_angstrom": 1.520}
{"bond": "C11-N12", "length_angstrom": 1.522}
{"bond": "N12=O13", "length_angstrom": 1.221}
{"bond": "N12-O14", "length_angstrom": 1.225}
{"bond": "C11-C3", "length_angstrom": 1.572}
{"bond": "C11-C5", "length_angstrom": 1.527}

{"angle": "C1-S2-C3", "value_degrees": 99.6}
{"angle": "S2-C3-C4", "value_degrees": 111.1}
{"angle": "S2-C3-C11", "value_degrees": 115.4}
{"angle": "C4-C3-C11", "value_degrees": 87.7}
{"angle": "C3-C4-C5", "value_degrees": 87.0}
{"angle": "C4-C5-C6", "value_degrees": 135.1}
{"angle": "C4-C5-C11", "value_degrees": 90.2}
{"angle": "C6-C5-C11", "value_degrees": 113.9}
{"angle": "C5-C6-N7", "value_degrees": 103.4}
{"angle": "C6-N7-C8", "value_degrees": 115.0}
{"angle": "N7-C8-C9", "value_degrees": 112.4}
{"angle": "C8-C9-N10", "value_degrees": 115.4}
{"angle": "C8-C9-C11", "value_degrees": 104.3}
{"angle": "N10-C9-C11", "value_degrees": 117.2}

### CS[C@H]1C[C@H]2CNCN[C@]2(O[C@@H](C)S(C)(=O)=O)C1

{"bond": "C1-S2", "length_angstrom": 1.800}
{"bond": "S2-C3", "length_angstrom": 1.808}
{"bond": "C3-C4", "length_angstrom": 1.551}
{"bond": "C4-C5", "length_angstrom": 1.521}
{"bond": "C5-C6", "length_angstrom": 1.519}
{"bond": "C6-N7", "length_angstrom": 1.465}
{"bond": "N7-C8", "length_angstrom": 1.444}
{"bond": "C8-N9", "length_angstrom": 1.480}
{"bond": "N9-C10", "length_angstrom": 1.434}
{"bond": "C10-O11", "length_angstrom": 1.453}
{"bond": "O11-C12", "length_angstrom": 1.404}
{"bond": "C12-C13", "length_angstrom": 1.518}
{"bond": "C12-S14", "length_angstrom": 1.805}
{"bond": "S14-C15", "length_angstrom": 1.763}
{"bond": "S14=O16", "length_angstrom": 1.434}
{"bond": "S14=O17", "length_angstrom": 1.436}
{"bond": "C10-C18", "length_angstrom": 1.523}
{"bond": "C18-C3", "length_angstrom": 1.552}
{"bond": "C10-C5", "length_angstrom": 1.529}

{"angle": "C1-S2-C3", "value_degrees": 100.1}
{"angle": "S2-C3-C4", "value_degrees": 108.7}
{"angle": "S2-C3-C18", "value_degrees": 115.1}
{"angle": "C4-C3-C18", "value_degrees": 106.3}
{"angle": "C3-C4-C5", "value_degrees": 103.5}
{"angle": "C4-C5-C6", "value_degrees": 121.1}
{"angle": "C4-C5-C10", "value_degrees": 103.0}
{"angle": "C6-C5-C10", "value_degrees": 110.3}
{"angle": "C5-C6-N7", "value_degrees": 110.1}
{"angle": "C6-N7-C8", "value_degrees": 112.0}
{"angle": "N7-C8-N9", "value_degrees": 112.6}
{"angle": "C8-N9-C10", "value_degrees": 110.5}
{"angle": "N9-C10-O11", "value_degrees": 113.1}
{"angle": "N9-C10-C18", "value_degrees": 117.0}

### CS[C@H]1C[C@H]2CNCN[C@@]2(O[C@@H](C)S(C)(=O)=O)C1

{"bond": "C1-S2", "length_angstrom": 1.799}
{"bond": "S2-C3", "length_angstrom": 1.812}
{"bond": "C3-C4", "length_angstrom": 1.550}
{"bond": "C4-C5", "length_angstrom": 1.532}
{"bond": "C5-C6", "length_angstrom": 1.522}
{"bond": "C6-N7", "length_angstrom": 1.459}
{"bond": "N7-C8", "length_angstrom": 1.461}
{"bond": "C8-N9", "length_angstrom": 1.453}
{"bond": "N9-C10", "length_angstrom": 1.443}
{"bond": "C10-O11", "length_angstrom": 1.436}
{"bond": "O11-C12", "length_angstrom": 1.405}
{"bond": "C12-C13", "length_angstrom": 1.516}
{"bond": "C12-S14", "length_angstrom": 1.803}
{"bond": "S14-C15", "length_angstrom": 1.766}
{"bond": "S14=O16", "length_angstrom": 1.435}
{"bond": "S14=O17", "length_angstrom": 1.436}
{"bond": "C10-C18", "length_angstrom": 1.526}
{"bond": "C18-C3", "length_angstrom": 1.538}
{"bond": "C10-C5", "length_angstrom": 1.536}

{"angle": "C1-S2-C3", "value_degrees": 100.2}
{"angle": "S2-C3-C4", "value_degrees": 108.2}
{"angle": "S2-C3-C18", "value_degrees": 113.9}
{"angle": "C4-C3-C18", "value_degrees": 105.6}
{"angle": "C3-C4-C5", "value_degrees": 106.5}
{"angle": "C4-C5-C6", "value_degrees": 114.1}
{"angle": "C4-C5-C10", "value_degrees": 103.7}
{"angle": "C6-C5-C10", "value_degrees": 111.7}
{"angle": "C5-C6-N7", "value_degrees": 108.6}
{"angle": "C6-N7-C8", "value_degrees": 109.3}
{"angle": "N7-C8-N9", "value_degrees": 111.2}
{"angle": "C8-N9-C10", "value_degrees": 114.0}
{"angle": "N9-C10-O11", "value_degrees": 110.3}
{"angle": "N9-C10-C18", "value_degrees": 110.1}

### CS[C@H]1C[C@@H]2CNCN[C@]2(O[C@H](C)S(C)(=O)=O)C1

{"bond": "C1-S2", "length_angstrom": 1.799}
{"bond": "S2-C3", "length_angstrom": 1.811}
{"bond": "C3-C4", "length_angstrom": 1.547}
{"bond": "C4-C5", "length_angstrom": 1.528}
{"bond": "C5-C6", "length_angstrom": 1.524}
{"bond": "C6-N7", "length_angstrom": 1.455}
{"bond": "N7-C8", "length_angstrom": 1.446}
{"bond": "C8-N9", "length_angstrom": 1.457}
{"bond": "N9-C10", "length_angstrom": 1.448}
{"bond": "C10-O11", "length_angstrom": 1.432}
{"bond": "O11-C12", "length_angstrom": 1.408}
{"bond": "C12-C13", "length_angstrom": 1.513}
{"bond": "C12-S14", "length_angstrom": 1.810}
{"bond": "S14-C15", "length_angstrom": 1.765}
{"bond": "S14=O16", "length_angstrom": 1.437}
{"bond": "S14=O17", "length_angstrom": 1.436}
{"bond": "C10-C18", "length_angstrom": 1.531}
{"bond": "C18-C3", "length_angstrom": 1.540}
{"bond": "C10-C5", "length_angstrom": 1.533}

{"angle": "C1-S2-C3", "value_degrees": 99.1}
{"angle": "S2-C3-C4", "value_degrees": 113.7}
{"angle": "S2-C3-C18", "value_degrees": 109.4}
{"angle": "C4-C3-C18", "value_degrees": 106.0}
{"angle": "C3-C4-C5", "value_degrees": 106.1}
{"angle": "C4-C5-C6", "value_degrees": 112.6}
{"angle": "C4-C5-C10", "value_degrees": 103.4}
{"angle": "C6-C5-C10", "value_degrees": 110.3}
{"angle": "C5-C6-N7", "value_degrees": 108.7}
{"angle": "C6-N7-C8", "value_degrees": 109.7}
{"angle": "N7-C8-N9", "value_degrees": 108.6}
{"angle": "C8-N9-C10", "value_degrees": 114.6}
{"angle": "N9-C10-O11", "value_degrees": 107.6}
{"angle": "N9-C10-C18", "value_degrees": 117.0}